A relaxed molecule, computed positions (Å). Atoms in the order of the SMILES, hydrogens last

COC[C@H](S)Cl

13
COC[C@H](S)Cl
C 1.924 -0.430 0.128
O 0.528 -0.537 0.295
C -0.158 0.434 -0.448
C -1.649 0.265 -0.240
S -2.135 0.379 1.484
Cl -2.199 -1.252 -1.025
H 2.288 0.542 0.474
H 2.380 -1.216 0.721
H 2.204 -0.559 -0.922
H 0.069 0.333 -1.515
H 0.121 1.443 -0.119
H -2.172 1.068 -0.752
H -1.199 -0.473 1.919

Bonds of each atom but hydrogen, with their lengths:
C1: O2 1.410, H7 1.094, H8 1.085, H9 1.094
O2: C1 1.410, C3 1.402
C3: O2 1.402, C4 1.515, H10 1.096, H11 1.097
C4: C3 1.515, S5 1.795, Cl6 1.794, H12 1.086
S5: C4 1.795, H13 1.338
Cl6: C4 1.794

Angles: C1–O2–C3 112°, O2–C3–C4 109°, C3–C4–S5 113°, C3–C4–Cl6 110°, S5–C4–Cl6 113°

C4 [C@H]: H12, S5, Cl6 anticlockwise seen from C3